Enthalpies of homolysis, calculated (gas phase, 298.15 K, from a machine-learned potential, ±0.6 kcal/mol)

COC(=O)C1CCN(O)C(=O)C1

bond: radicals formed; enthalpy of homolysis (kcal/mol)
C-O: methyl radical ([CH3]) + [O]C(=O)C1CCN(O)C(=O)C1; 88.9
C-O: methoxy radical (C[O]) + O=[C]C1CCN(O)C(=O)C1; 101.0
C-C: CO[C]=O + O=C1C[CH]CCN1O; 91.9
N-O: COC(=O)C1CC[N]C(=O)C1 + hydroxyl radical ([OH]); 71.9
C-H: [CH2]OC(=O)C1CCN(O)C(=O)C1 + hydrogen atom ([H]); 99.7
C-H: COC(=O)[C]1CCN(O)C(=O)C1 + hydrogen atom ([H]); 91.7
C-H: COC(=O)C1[CH]CN(O)C(=O)C1 + hydrogen atom ([H]); 100.5
C-H: COC(=O)C1C[CH]N(O)C(=O)C1 + hydrogen atom ([H]); 91.5
O-H: COC(=O)C1CCN([O])C(=O)C1 + hydrogen atom ([H]); 83.9
C-H: COC(=O)C1[CH]C(=O)N(O)CC1 + hydrogen atom ([H]); 94.4

COC(=O)C1CCN(OC(C)=O)C(=O)C1

C-O: methyl radical ([CH3]) + CC(=O)ON1CCC(C([O])=O)CC1=O; 88.6
C-O: methoxy radical (C[O]) + CC(=O)ON1CCC([C]=O)CC1=O; 100.8
C-C: CO[C]=O + CC(=O)ON1CC[CH]CC1=O; 92.3
N-O: COC(=O)C1CC[N]C(=O)C1 + CC([O])=O; 60.8
C-O: COC(=O)C1CCN([O])C(=O)C1 + acetyl radical (C[C]=O); 72.9
C-C: COC(=O)C1CCN(O[C]=O)C(=O)C1 + methyl radical ([CH3]); 96.0
C-H: [CH2]OC(=O)C1CCN(OC(C)=O)C(=O)C1 + hydrogen atom ([H]); 99.7
C-H: COC(=O)[C]1CCN(OC(C)=O)C(=O)C1 + hydrogen atom ([H]); 92.4
C-H: COC(=O)C1[CH]CN(OC(C)=O)C(=O)C1 + hydrogen atom ([H]); 100.9
C-H: COC(=O)C1C[CH]N(OC(C)=O)C(=O)C1 + hydrogen atom ([H]); 93.4
C-H: [CH2]C(=O)ON1CCC(C(=O)OC)CC1=O + hydrogen atom ([H]); 99.1
C-H: COC(=O)C1[CH]C(=O)N(OC(C)=O)CC1 + hydrogen atom ([H]); 96.9

COC(=O)C1CCN(S(C)(=O)=O)C(=O)C1

C-O: methyl radical ([CH3]) + CS(=O)(=O)N1CCC(C([O])=O)CC1=O; 89.5
C-O: methoxy radical (C[O]) + CS(=O)(=O)N1CCC([C]=O)CC1=O; 101.8
C-C: CO[C]=O + CS(=O)(=O)N1CC[CH]CC1=O; 91.5
N-S: COC(=O)C1CC[N]C(=O)C1 + C[S](=O)=O; 75.9
C-S: COC(=O)C1CCN([S](=O)=O)C(=O)C1 + methyl radical ([CH3]); 76.6
C-H: [CH2]OC(=O)C1CCN(S(C)(=O)=O)C(=O)C1 + hydrogen atom ([H]); 99.9
C-H: COC(=O)[C]1CCN(S(C)(=O)=O)C(=O)C1 + hydrogen atom ([H]); 91.1
C-H: COC(=O)C1[CH]CN(S(C)(=O)=O)C(=O)C1 + hydrogen atom ([H]); 100.3
C-H: COC(=O)C1C[CH]N(S(C)(=O)=O)C(=O)C1 + hydrogen atom ([H]); 93.6
C-H: [CH2]S(=O)(=O)N1CCC(C(=O)OC)CC1=O + hydrogen atom ([H]); 104.9
C-H: COC(=O)C1[CH]C(=O)N(S(C)(=O)=O)CC1 + hydrogen atom ([H]); 94.3